One bond to hydrogen stretched or pressed: calculated positions (Å) and forces (kJ/mol/Å, ±0.9); atoms in the order of the SMILES, hydrogens last

molecule	bond	relaxed length (Å)	length (Å)	force on H, away from its neighbour (kJ/mol/Å)	energy above the relaxed shape (kJ/mol)
CS[C@@H](Br)CCC1CC1	C5–H14	1.091	1.418	-426.0	94.7
COCC=C=CCSC	C4–H15	1.085	1.411	-442.8	98.3
C=C[C@@H]1CC[C@H](C2CCC2)C1	C6–H20	1.095	1.315	-355.5	48.2

CS[C@@H](Br)CCC1CC1

atom	x (Å)	y (Å)	z (Å)	Fx (kJ/mol/Å)	Fy (kJ/mol/Å)	Fz (kJ/mol/Å)
C1	-1.618	-1.448	3.066	-0.3	-0.1	-1.9
S2	0.000	-1.792	2.362	1.8	-0.8	1.5
C3	0.120	-0.457	1.188	35.0	5.6	22.0
Br4	0.182	1.307	2.082	-3.1	-1.5	-1.5
C5	1.358	-0.643	0.328	270.1	24.4	196.7
C6	1.481	0.340	-0.832	26.9	6.1	16.1
C7	0.340	0.256	-1.813	-7.2	-9.0	4.6
C8	0.101	1.398	-2.756	0.5	-0.2	0.1
C9	-0.868	1.136	-1.636	-3.1	-0.3	-1.3
H10	-2.381	-1.449	2.293	-2.3	0.0	-0.6
H11	-1.825	-2.246	3.775	0.1	-0.1	0.6
H12	-1.609	-0.493	3.585	0.5	0.4	0.3
H13	-0.786	-0.400	0.590	0.9	0.0	-7.2
H14	2.504	-0.569	1.160	-346.2	-26.7	-246.9
H15	1.312	-1.662	-0.070	22.6	0.3	15.6
H16	1.550	1.359	-0.448	0.3	-0.1	-0.1
H17	2.421	0.134	-1.349	-1.1	-0.3	0.6
H18	0.150	-0.734	-2.211	0.7	1.5	-0.8
H19	0.749	2.256	-2.663	0.5	1.1	0.1
H20	-0.216	1.172	-3.763	1.1	-0.4	1.4
H21	-0.863	1.821	-0.800	0.3	0.1	0.4
H22	-1.838	0.735	-1.893	1.8	0.1	0.4

COCC=C=CCSC

atom	x (Å)	y (Å)	z (Å)	Fx (kJ/mol/Å)	Fy (kJ/mol/Å)	Fz (kJ/mol/Å)
C1	2.230	-0.890	-0.590	-0.3	-1.2	0.4
O2	2.646	0.412	-0.938	0.0	4.2	6.0
C3	1.732	1.400	-0.505	13.0	1.7	-39.5
C4	0.463	1.400	-1.315	15.9	65.8	-359.7
C5	-0.719	1.173	-0.802	28.2	12.2	-43.1
C6	-1.892	0.928	-0.274	-8.8	-1.9	3.8
C7	-2.463	-0.453	-0.155	-1.1	-0.2	-0.8
S8	-2.586	-1.011	1.564	0.4	0.8	1.2
C9	-0.833	-1.118	1.951	0.8	0.2	-0.9
H10	1.271	-1.145	-1.048	-0.2	0.7	-0.4
H11	2.138	-0.992	0.497	-0.3	-0.4	-0.9
H12	2.992	-1.575	-0.950	0.1	0.3	0.3
H13	1.494	1.265	0.556	-7.1	-1.2	-2.0
H14	2.249	2.350	-0.627	0.2	0.2	1.1
H15	0.592	1.652	-2.697	-41.3	-79.9	433.6
H16	-2.479	1.745	0.131	0.3	-1.2	0.6
H17	-1.869	-1.167	-0.723	0.6	-0.4	-0.6
H18	-3.485	-0.479	-0.532	0.6	0.6	0.1
H19	-0.345	-1.861	1.322	-0.3	1.0	0.6
H20	-0.754	-1.424	2.992	-0.2	0.5	-0.5
H21	-0.351	-0.150	1.824	-0.6	-1.7	0.5

C=C[C@@H]1CC[C@H](C2CCC2)C1

atom	x (Å)	y (Å)	z (Å)	Fx (kJ/mol/Å)	Fy (kJ/mol/Å)	Fz (kJ/mol/Å)
C1	2.276	-2.112	-3.198	2.3	-1.5	-1.8
C2	1.781	-1.015	-2.627	0.4	5.2	1.1
C3	0.619	-0.985	-1.692	-0.1	-3.9	-1.8
C4	-0.538	-0.098	-2.172	0.9	0.3	-1.0
C5	-1.362	0.209	-0.907	-6.7	-15.2	4.6
C6	-0.450	-0.136	0.296	-90.7	-250.3	121.0
C7	-0.453	0.914	1.380	-12.6	-30.3	12.4
C8	-1.737	1.142	2.213	2.6	-0.8	0.9
C9	-0.837	1.390	3.443	-0.5	2.0	-2.8
C10	0.290	0.634	2.707	3.5	1.0	1.0
C11	0.930	-0.377	-0.324	-8.0	-20.8	10.5
H12	3.123	-2.068	-3.867	-1.6	0.3	0.9
H13	1.843	-3.085	-3.006	-0.4	-0.7	0.2
H14	2.239	-0.052	-2.840	-0.3	-1.4	-0.4
H15	0.253	-2.007	-1.547	0.6	1.5	1.0
H16	-1.120	-0.568	-2.963	-0.1	0.0	1.3
H17	-0.119	0.823	-2.583	0.1	0.0	0.0
H18	-1.661	1.259	-0.877	2.2	-0.3	3.5
H19	-2.278	-0.379	-0.879	0.8	2.5	-0.9
H20	-0.861	-1.266	0.829	113.0	305.7	-142.1
H21	-0.114	1.868	0.964	0.9	-1.5	-5.6
H22	-2.291	0.207	2.316	1.3	0.6	-1.8
H23	-2.421	1.929	1.903	-0.6	1.7	0.1
H24	-1.168	1.005	4.404	-0.7	-1.1	1.6
H25	-0.597	2.447	3.547	0.0	1.1	1.0
H26	1.312	0.994	2.813	-1.4	0.0	0.2
H27	0.261	-0.433	2.937	-0.5	1.6	-2.4
H28	1.442	0.581	-0.468	-4.0	2.1	1.0
H29	1.573	-1.007	0.290	-0.6	2.1	-1.6